Bonds broken and formed (calculated, gas phase, 298.15 K, bond dissociation enthalpies in kcal/mol, from a machine-learned potential, ±0.5 kcal/mol)

O=C(S)C[N+](=O)[O-] + methane (C) → methanethiol (CS) + O=CC[N+](=O)[O-]
Broken: S-C in O=C(S)C[N+](=O)[O-] 73.5, C-H in methane (C) 104.7
Formed: S-C in methanethiol (CS) 74.4, C-H in O=CC[N+](=O)[O-] 90.5
ΔH = 178.2 - 164.9 = 13.3 kcal/mol

C#CCSC(C)=O + methane (C) → ethylacetylene (C#CCC) + CC(=O)S
Broken: C-S in C#CCSC(C)=O 63.9, C-H in methane (C) 104.7
Formed: C-C in ethylacetylene (C#CCC) 78.9, S-H in CC(=O)S 88.6
ΔH = 168.6 - 167.5 = 1.1 kcal/mol